Calculated bonds broken and formed (isolated molecules, 298.15 K, bond dissociation enthalpies in kcal/mol, ±0.5 kcal/mol)

COC(=O)CNC(C)=O + water (O) → methanol (CO) + CC(=O)NCC(=O)O: ΔH 5.1 kcal/mol
  broken: C-O in COC(=O)CNC(C)=O 89.9, O-H in water (O) 118.6
  formed: C-O in methanol (CO) 91.8, O-H in CC(=O)NCC(=O)O 111.6

COC(=O)COC(=O)CBr + methane (C) → bromoethane (CCBr) + COC(=O)COC=O: ΔH 4.8 kcal/mol
  broken: C-C in COC(=O)COC(=O)CBr 90.7, C-H in methane (C) 104.7
  formed: C-C in bromoethane (CCBr) 90.3, C-H in COC(=O)COC=O 100.3